Calculated isomers of C6H8FNO (isolated molecules, 298.15 K, ±0.008 eV):

isomer: relative enthalpy (eV)
CO[C@H]1[C@H](C#N)C[C@@H]1F: 0.000
CO[C@@H]1[C@@H](F)C[C@@H]1C#N: 0.051
CO[C@@H]1[C@H](F)C[C@H]1C#N: 0.133
CO[C@@H]1[C@H](C#N)C[C@@H]1F: 0.197